**Bonds broken and formed, calculated (isolated molecules, 298.15 K, bond dissociation enthalpies in kJ/mol, machine-learned potential, ±2 kJ/mol)**

C=CN1CCC(CN)CC1=O + methane, C -> C=CN1CCC(C)CC1=O + methylamine, CN; broken C-C in C=CN1CCC(CN)CC1=O 345.2, C-H in methane, C 438.0; formed C-C in C=CN1CCC(C)CC1=O 375.9, C-H in methylamine, CN 387.8; ΔH 783.2 - 763.7 = 19.5 kJ/mol

C=CN1CCC(SC)CC1=O + chloromethane, CCl -> propene, C=CC + CSC1CCN(Cl)C(=O)C1; broken C-N in C=CN1CCC(SC)CC1=O 451.8, C-Cl in chloromethane, CCl 349.7; formed C-C in propene, C=CC 423.0, N-Cl in CSC1CCN(Cl)C(=O)C1 264.4; ΔH 801.5 - 687.4 = 114.1 kJ/mol